## Geometry, calculated (isolated molecules, Å, at the energy minimum)

24
C12H8F3N
N -1.8827 0.2745 -0.7427
C 0.3091 -1.4804 -1.4569
F -0.0049 0.3762 3.5625
C 0.4214 -0.3075 -0.7096
C -0.7732 0.2038 0.0069
H -3.8593 0.8030 -0.8554
F 1.2768 1.4078 2.1860
H 3.6460 0.4578 -1.4204
C -3.0763 1.2334 1.1005
H -0.6373 -2.0011 -1.4801
C 2.6087 -1.2766 -2.1437
H 1.7169 1.3129 -0.1538
C -0.7857 0.5847 1.3598
C -2.9948 0.7717 -0.2053
H -1.9754 1.4194 2.9345
H 1.3114 -2.8862 -2.7239
C -1.9514 1.1186 1.8983
C 1.4016 -1.9685 -2.1602
H 3.4579 -1.6538 -2.6956
C 2.7168 -0.0937 -1.4228
C 1.6290 0.3883 -0.7045
H -3.9969 1.6447 1.4854
F 1.0504 -0.7322 2.0584
C 0.3918 0.4030 2.2826
SMILES: FC(F)(F)c1cccnc1-c1ccccc1

29
C13H13FO2
C -1.9302 2.8322 -0.1143
F -1.5013 5.5738 -2.4268
O -1.7242 0.4016 1.0712
H -2.8542 4.7695 -0.3839
H 1.1824 1.5002 0.7820
H -1.6403 -0.5330 1.3006
C -0.3678 3.5208 -2.3200
C 1.6646 -3.0517 1.2164
H 0.5470 1.6049 -2.0675
C 1.2680 -0.5512 1.1352
H 0.1651 -4.6003 1.6535
H 2.1175 -2.9486 2.2097
H 2.4767 -2.9008 0.5016
C 0.6822 -1.9078 1.0846
O -0.5161 -2.1050 0.9667
C 1.0427 -4.3990 1.0535
H 1.0354 -6.2958 0.1424
C -2.1148 4.0651 -0.7346
C 0.6542 0.5576 0.6968
H -0.7998 -0.1754 -0.6732
C -0.7337 0.6121 0.0861
C -1.3282 4.3845 -1.8237
H 0.2204 3.8067 -3.1791
C 1.5091 -5.3289 0.2234
C -0.9709 1.9420 -0.5844
H 2.3761 -5.1461 -0.3980
H 2.2715 -0.4764 1.5356
H -2.5346 2.5538 0.7352
C -0.1967 2.2954 -1.6891
SMILES: C=CCC(=O)/C=C\[C@@H](O)c1ccc(F)cc1